Computed forces (±0.009 eV/Å), one bond to hydrogen stretched or pressed. Atoms in the order of the SMILES, hydrogens last

molecule	bond	relaxed length (Å)	length (Å)	force on H, away from its neighbour (eV/Å)	energy above the relaxed shape (eV)
C[Si](C)(C)O/C=C/CN	C4–H16	1.091	0.960	6.388	0.369
CS(=O)(=O)/C=C/C=O	C5–H12	1.084	1.410	-4.728	1.040
CS(=O)(=O)C(=O)CCC(=O)Cc1ccccc1	C7–H21	1.088	1.001	3.756	0.150